## Vibrations of CC(=O)c1cc(OCC#N)c(N(C)C)c(NO)n1, C11H14N4O3 (calculated, isolated molecules, harmonic)

Harmonic vibrations (cm^-1): 31, 49, 60, 66, 78, 99, 127, 137, 149, 168, 180, 196, 228, 244, 248, 261, 285, 292, 330, 361, 367, 386, 398, 452, 455, 496, 533, 544, 591, 631, 642, 681, 698, 728, 801, 813, 857, 929, 962, 972, 1000, 1008, 1043, 1045, 1072, 1077, 1123, 1135, 1160, 1184, 1189, 1238, 1258, 1271, 1314, 1333, 1385, 1394, 1403, 1431, 1446, 1461, 1469, 1472, 1476, 1492, 1502, 1504, 1509, 1514, 1531, 1554, 1615, 1634, 1753, 2312, 2992, 3022, 3042, 3055, 3086, 3091, 3092, 3127, 3132, 3134, 3171, 3234, 3530, 3608
Zero-point energy: 157.5 kcal/mol
Entropy at 298.15 K (vibrations below 60 cm^-1 counted as 60): 584.0 J/(mol K)
Rotational constants (GHz): 0.507, 0.318, 0.202